Computed positions (Å) and forces (kcal/mol/Å, ±0.2), distorted molecules. Atoms in the order of the SMILES, hydrogens last

## CC(=O)CNC(=S)NCC(C)=O

Energy above the relaxed shape: 44.3 kcal/mol

24
positions, forces
C 0.595 4.033 2.373 -146.9 109.9 92.7
C -0.243 3.003 1.861 19.0 -66.3 -43.9
O -1.430 2.759 1.903 6.3 19.5 11.1
C 0.719 2.091 1.133 -12.5 -22.4 -11.9
N -0.002 0.984 0.581 4.3 -3.7 -3.4
C 0.587 -0.003 -0.123 -1.6 -0.3 0.3
S 2.231 -0.037 -0.424 0.0 -0.1 -0.1
N -0.252 -0.962 -0.564 -0.6 -0.4 -0.4
C 0.181 -2.098 -1.318 0.0 -0.5 -0.1
C -1.010 -2.982 -1.617 0.8 0.3 0.0
C -0.731 -4.219 -2.421 0.6 -0.6 -0.1
O -2.119 -2.692 -1.223 -0.9 0.0 0.2
H 0.889 4.810 1.775 31.4 26.9 -43.9
H -0.411 4.801 2.992 59.5 -41.1 -34.0
H 1.099 3.896 3.258 41.0 -21.7 33.5
H 1.496 1.755 1.825 -0.5 0.2 0.4
H 1.236 2.660 0.356 -0.4 0.3 -0.2
H -0.999 0.998 0.740 0.2 -0.4 0.0
H -1.240 -0.936 -0.356 0.7 -0.1 -0.1
H 0.654 -1.801 -2.258 0.1 0.1 0.0
H 0.932 -2.678 -0.775 -0.1 0.0 -0.1
H -0.310 -3.945 -3.388 -0.2 0.0 0.2
H 0.009 -4.836 -1.910 -0.3 0.3 -0.1
H -1.648 -4.780 -2.562 -0.2 -0.1 -0.1

## CC=C=COC

Energy above the relaxed shape: 54.9 kcal/mol

14
positions, forces
C 1.918 1.355 0.027 13.4 75.2 68.4
C 1.077 0.524 0.886 3.9 -69.9 46.1
C 0.462 -0.506 0.323 -30.7 -86.7 -21.0
C -0.172 -1.682 -0.224 209.2 165.5 114.6
O -1.325 -1.685 -0.527 -272.8 -1.7 -82.8
C -2.194 -0.435 -0.485 59.9 -92.7 96.5
H 1.769 1.211 -0.974 -4.8 -17.3 -55.6
H 1.553 2.371 0.252 8.0 5.3 -9.7
H 2.980 1.421 0.307 -6.5 -11.7 -3.2
H 1.178 0.511 2.082 -6.8 12.5 -63.6
H 0.306 -2.582 -0.324 35.1 -43.6 -4.0
H -3.153 -0.636 -0.747 -54.0 -22.8 -33.9
H -2.202 -0.197 0.568 1.7 10.3 7.7
H -1.652 0.221 -0.980 44.5 77.8 -59.4